Computed reaction enthalpies from bond strengths (gas phase, 298.15 K, bond dissociation enthalpies in kcal/mol, ±0.6 kcal/mol)

CC(=O)CNS(=O)(=O)CN(C)C + hydrogen peroxide, OO -> CN(C)CS(=O)(=O)O + CC(=O)CNO; broken S-N in CC(=O)CNS(=O)(=O)CN(C)C 68.6, O-O in hydrogen peroxide, OO 50.1; formed S-O in CN(C)CS(=O)(=O)O 80.8, N-O in CC(=O)CNO 62.4; ΔH 118.7 - 143.2 = -24.5 kcal/mol